# Proton affinities, calculated (gas phase, 298.15 K, machine-learned potential, ±1.9 kJ/mol)

## CCc1csc(Br)n1

ion formed         atom  proton affinity (kJ/mol)
CCc1csc(Br)[nH+]1  N     904.7

## CCc1csc(C#N)n1

ion formed          atom  proton affinity (kJ/mol)
CCc1csc(C#N)[nH+]1  N     867.5
CCc1csc(C#[NH+])n1  N     793.3

## CCc1csc(CC)n1

ion formed         atom  proton affinity (kJ/mol)
CCc1csc(CC)[nH+]1  N     944.6

## CCc1csc(Cl)n1

ion formed         atom  proton affinity (kJ/mol)
CCc1csc(Cl)[nH+]1  N     899.6

## CCc1csc(F)n1

ion formed        atom  proton affinity (kJ/mol)
CCc1csc(F)[nH+]1  N     879.9

## CCc1csc(N)n1

ion formed         atom  proton affinity (kJ/mol)
CCc1csc(N)[nH+]1   N     946.3
CCc1csc([NH3+])n1  N     845.0

## CCc1csc(O)n1

ion formed         atom  proton affinity (kJ/mol)
CCc1csc(O)[nH+]1   N     911.8
CCc1csc([OH2+])n1  O     700.9

## CCc1csc(S)n1

ion formed         atom  proton affinity (kJ/mol)
CCc1csc(S)[nH+]1   N     921.1
CCc1csc([SH2+])n1  S     762.1

## CCc1nc(Br)cs1

ion formed         atom  proton affinity (kJ/mol)
CCc1[nH+]c(Br)cs1  N     907.4

## CCc1nc(C#N)cs1

ion formed          atom  proton affinity (kJ/mol)
CCc1[nH+]c(C#N)cs1  N     874.2
CCc1nc(C#[NH+])cs1  N     809.5

## CCc1nc(C)cs1

ion formed        atom  proton affinity (kJ/mol)
CCc1[nH+]c(C)cs1  N     941.4

## CCc1nc(C=O)cs1

ion formed          atom  proton affinity (kJ/mol)
CCc1[nH+]c(C=O)cs1  N     910.4
CCc1nc(C=[OH+])cs1  O     860.0